## Geometry, computed (gas phase, Å, at the energy minimum)

26
C9H15NO
H 1.130 -1.529 -0.888
H -0.159 -0.233 -2.074
H 0.023 2.061 -3.103
C 0.318 0.532 0.723
O 0.644 2.656 0.986
C -0.149 1.175 -0.476
H -1.774 -1.046 1.466
H -1.600 2.431 -2.517
H -1.743 0.174 -1.467
H -1.336 -1.537 -0.175
H -0.998 -2.607 1.181
C -0.936 1.623 -2.825
H 0.810 -2.194 2.751
H 2.376 -1.222 0.326
C -0.768 0.597 -1.712
H -0.067 3.381 -0.796
C 0.094 2.484 -0.225
H 1.755 -0.696 2.720
H 0.064 -0.654 3.203
C -1.024 -1.563 0.867
C 0.774 -1.127 2.528
H 1.410 -2.700 0.400
C 1.381 -1.635 0.167
H -1.365 1.160 -3.711
N 0.782 1.407 1.580
C 0.358 -0.938 1.070

Structure: CCc1conc1C(C)(C)C